Bonds broken and formed (computed, isolated molecules, 298.15 K, bond dissociation enthalpies in kcal/mol, ±0.6 kcal/mol):

C=Cc1nccc(C(N)=O)n1 + water (O) → C=C(O)c1nccc(C(N)=O)n1 + hydrogen ([H][H])
Broken: C-H in C=Cc1nccc(C(N)=O)n1 112.3, O-H in water (O) 118.6
Formed: C-O in C=C(O)c1nccc(C(N)=O)n1 114.6, H-H in hydrogen ([H][H]) 104.1
ΔH = 230.9 - 218.7 = 12.2 kcal/mol

C#Cc1cccc2ccc(C(C)C)cc12 + bromine (BrBr) → C#Cc1cccc2ccc(Br)cc12 + CC(C)Br
Broken: C-C in C#Cc1cccc2ccc(C(C)C)cc12 101.3, Br-Br in bromine (BrBr) 46.0
Formed: C-Br in C#Cc1cccc2ccc(Br)cc12 82.2, C-Br in CC(C)Br 71.2
ΔH = 147.3 - 153.4 = -6.1 kcal/mol